Computed enthalpies of isomers of C4H7BrF2O2 (gas phase, 298.15 K, ±0.4 kcal/mol)

isomer                      enthalpy above the lowest of these (kcal/mol)
CO[C@@](O)(CBr)C(F)F        10.6
CO[C@@](O)(Br)CC(F)F        5.0
O[C@@H](Br)[C@@H](O)CC(F)F  0.0